Distorted molecules, computed forces (kJ/mol/Å, ±0.9) and positions (Å). Atoms in the order of the SMILES, hydrogens last

## O=N[C@@H](CF)C[N+](=O)[O-]

Energy above the relaxed shape: 53.5 kJ/mol

14
forces, positions
O 0.1 5.2 0.6 0.076 -2.618 -0.085
N 7.2 -3.9 0.7 0.988 -1.832 -0.061
C 14.1 -39.2 -12.3 0.574 -0.418 0.206
C -1.5 -0.3 -4.3 1.200 0.429 -0.880
F 0.9 0.3 3.3 0.579 0.149 -2.084
C 88.7 -90.7 20.7 -0.926 -0.262 0.316
N -717.5 178.3 -411.5 -1.177 1.072 0.808
O 307.1 -179.0 118.5 -2.296 1.608 0.304
O 299.9 115.2 276.5 -0.540 1.659 1.575
H 1.6 -1.0 0.9 1.064 -0.162 1.148
H 0.0 1.6 -1.4 1.075 1.488 -0.666
H -0.2 0.1 0.9 2.258 0.191 -0.978
H 3.8 -13.4 -3.7 -1.338 -0.931 1.068
H -4.1 27.0 11.1 -1.436 -0.423 -0.627

## C=C(CO/C=C/CN)OC

Energy above the relaxed shape: 732.7 kJ/mol

23
forces, positions
C -31.3 -84.9 -76.3 0.347 -2.804 -0.652
C 52.5 56.5 277.6 0.741 -1.932 0.195
C 478.5 -109.3 -325.7 0.297 -0.517 0.227
O -35.0 169.2 4.2 -0.429 -0.285 -0.921
C -652.4 -155.5 -371.9 -0.533 1.049 -1.238
C 675.1 -554.8 593.2 -0.598 2.172 -0.566
C -539.3 691.9 -385.6 -0.953 3.436 -0.751
N 2030.9 1368.8 -385.2 -1.784 3.923 0.361
O -130.4 482.5 -78.7 1.577 -2.240 1.237
C -206.3 -82.9 631.6 1.912 -3.486 1.492
H 110.1 -247.6 37.1 0.616 -3.783 -0.667
H -186.0 109.4 -199.8 -0.320 -2.599 -1.382
H -13.9 2.0 29.9 1.267 0.008 0.057
H -218.1 105.3 318.3 0.045 -0.160 1.126
H 318.8 20.5 146.0 -1.516 1.033 -2.080
H -233.5 18.8 -283.8 0.211 2.101 0.557
H 253.7 -37.1 217.8 -1.789 3.512 -1.810
H -38.2 -112.9 4.6 -0.190 4.241 -0.920
H -2095.3 -1101.2 319.6 -2.478 3.610 0.475
H 135.8 -233.1 86.3 -2.110 4.943 0.080
H -89.3 -55.6 -59.4 2.597 -3.393 2.384
H 65.0 42.0 0.5 1.027 -4.142 1.715
H 348.8 -292.2 -500.3 2.438 -3.888 0.808

## COC(CCCl)(OC)c1ccc(F)cc1

Energy above the relaxed shape: 34.6 kJ/mol

29
forces, positions
C -103.2 -66.2 39.3 0.230 -0.794 -2.839
O -28.9 -5.3 28.1 0.639 -0.398 -1.543
C 118.3 114.3 -164.7 -0.428 -0.099 -0.621
C -85.9 -118.6 -179.6 -1.373 -1.233 -0.420
C 107.9 12.5 -122.2 -0.675 -2.490 0.056
Cl -51.3 -40.0 14.7 -1.779 -3.839 0.217
O -104.7 -58.8 33.7 -1.195 0.945 -1.184
C 74.9 70.8 35.4 -0.546 2.149 -1.473
C -65.1 -9.0 74.7 0.252 0.339 0.635
C 119.6 40.8 5.4 1.593 0.130 0.861
C -11.8 -58.0 45.8 2.194 0.561 2.056
C -0.1 67.7 -44.6 1.381 1.043 3.056
F 4.3 -16.3 2.6 1.911 1.453 4.218
C -112.7 55.0 169.0 0.036 1.273 2.829
C 134.4 -46.9 -86.9 -0.552 0.905 1.651
H 25.1 28.5 15.4 -0.547 -0.163 -3.279
H 51.7 13.6 -25.3 1.097 -0.828 -3.463
H 16.1 -1.6 -7.5 -0.208 -1.799 -2.803
H 77.7 17.5 125.7 -1.925 -1.425 -1.405
H -56.2 34.3 62.2 -2.130 -0.959 0.274
H -53.6 36.2 78.3 0.090 -2.812 -0.697
H 14.2 -6.9 22.8 -0.196 -2.319 1.007
H -45.3 -12.7 -72.2 -0.092 2.589 -0.546
H 42.1 -35.9 35.6 -1.301 2.825 -1.914
H -14.3 9.8 3.4 0.270 1.988 -2.187
H -41.0 3.4 15.0 2.246 -0.275 0.090
H -3.6 -4.9 -34.8 3.244 0.441 2.295
H 70.9 -37.9 -60.0 -0.594 1.728 3.626
H -79.2 14.7 -9.6 -1.580 1.076 1.471

## CC(=O)/C=C/N(C)COC(F)(F)F

Energy above the relaxed shape: 1087.8 kJ/mol

23
forces, positions
C -21.3 434.7 669.1 -0.187 0.138 -3.926
C 195.6 -739.1 29.2 0.282 -0.407 -2.617
O -187.1 681.3 57.3 0.704 -1.772 -2.664
C 221.3 -323.0 198.9 0.163 0.282 -1.331
C -1393.7 2846.8 1.8 0.702 -0.290 -0.113
N 287.8 -1025.6 -288.0 0.796 0.530 1.027
C -732.1 879.6 672.3 0.366 1.697 1.026
C 557.9 -157.4 332.6 0.834 -0.216 2.198
O -387.3 479.1 104.2 -0.230 -0.671 2.960
C 688.1 -175.6 952.7 -1.384 -1.327 2.202
F -10.5 197.0 -322.8 -2.170 -1.801 3.289
F -141.0 -513.4 -426.7 -0.559 -2.309 2.026
F -282.9 123.4 -271.9 -1.779 -0.706 1.241
H 141.6 -455.0 -554.0 -0.090 -0.502 -4.606
H -200.4 35.2 4.2 -1.207 0.238 -3.735
H 50.6 52.5 -79.4 0.164 1.142 -4.011
H -88.5 210.2 -5.6 -0.186 1.246 -1.317
H 1290.4 -2569.8 -315.2 1.045 -0.965 -0.241
H -0.3 -96.1 -184.4 0.492 2.118 2.162
H 189.0 177.8 -287.9 0.668 2.581 0.640
H 115.4 -33.9 -82.8 -0.796 1.821 1.106
H -11.0 131.8 -48.9 1.379 -1.197 2.011
H -281.9 -160.4 -154.5 1.676 0.404 2.958